Conformers (computed, gas phase, atoms numbered as in the SMILES, hydrogens last, from a machine-learned potential, ±0.1 kcal/mol)

CP(C)[C@H](C#N)Cc1ccccc1:

{"conformer": "1", "shape": "C1-P2-C4-C5 -62°; P2-C4-C7-C8 57°; C4-C7-C8-C9 -99°", "relative_energy_kcal_per_mol": 0.00}
{"conformer": "2", "shape": "C1-P2-C4-C5 -50°; P2-C4-C7-C8 -169°; C4-C7-C8-C9 -90°", "relative_energy_kcal_per_mol": 0.52}
{"conformer": "3", "shape": "C1-P2-C4-C5 -53°; P2-C4-C7-C8 -69°; C4-C7-C8-C9 -78°", "relative_energy_kcal_per_mol": 1.56}
{"conformer": "4", "shape": "C1-P2-C4-C5 -49°; P2-C4-C7-C8 -60°; C4-C7-C8-C9 -74°", "relative_energy_kcal_per_mol": 1.78}
{"conformer": "5", "shape": "C1-P2-C4-C5 -162°; P2-C4-C7-C8 -175°; C4-C7-C8-C9 88°", "relative_energy_kcal_per_mol": 2.09}

C=Cc1ccc(CN)[nH]1:

{"conformer": "1", "shape": "C1-C2-C3-C4 -179°; C5-C6-C7-N8 -146°; C6-C7-N8-H17 -172°", "relative_energy_kcal_per_mol": 0.00}
{"conformer": "2", "shape": "C1-C2-C3-C4 2°; C5-C6-C7-N8 -144°; C6-C7-N8-H17 70°", "relative_energy_kcal_per_mol": 1.24}
{"conformer": "3", "shape": "C1-C2-C3-C4 -178°; C5-C6-C7-N8 -95°; C6-C7-N8-H17 57°", "relative_energy_kcal_per_mol": 2.15}
{"conformer": "4", "shape": "C1-C2-C3-C4 179°; C5-C6-C7-N8 -23°; C6-C7-N8-H17 -64°", "relative_energy_kcal_per_mol": 2.85}
{"conformer": "5", "shape": "C1-C2-C3-C4 3°; C5-C6-C7-N8 -98°; C6-C7-N8-H17 -59°", "relative_energy_kcal_per_mol": 3.38}

Nc1nnn(B(O)OC(F)F)c1S:

{"conformer": "1", "shape": "H14-N1-C2-N3 26°; N4-N5-B6-O7 6°; N5-B6-O7-H16 -1°; N5-B6-O8-C9 -179°; B6-O8-C9-F10 -148°; hydrogen bond O7-H···N4 2.22 Å", "relative_energy_kcal_per_mol": 0.00}
{"conformer": "2", "shape": "H14-N1-C2-N3 -28°; N4-N5-B6-O7 3°; N5-B6-O7-H16 0°; N5-B6-O8-C9 -180°; B6-O8-C9-F10 59°; hydrogen bond O7-H···N4 2.19 Å", "relative_energy_kcal_per_mol": 1.83}
{"conformer": "3", "shape": "H14-N1-C2-N3 -157°; N4-N5-B6-O7 -174°; N5-B6-O7-H16 1°; N5-B6-O8-C9 180°; B6-O8-C9-F10 155°", "relative_energy_kcal_per_mol": 2.83}
{"conformer": "4", "shape": "H14-N1-C2-N3 156°; N4-N5-B6-O7 -177°; N5-B6-O7-H16 1°; N5-B6-O8-C9 -180°; B6-O8-C9-F10 -59°", "relative_energy_kcal_per_mol": 3.47}
{"conformer": "5", "shape": "H14-N1-C2-N3 26°; N4-N5-B6-O7 12°; N5-B6-O7-H16 171°; N5-B6-O8-C9 170°; B6-O8-C9-F10 172°", "relative_energy_kcal_per_mol": 7.70}

C=CCNC(=O)c1cccc(C#N)c1:

{"conformer": "1", "shape": "C1-C2-C3-N4 -121°; C2-C3-N4-C5 -88°; C3-N4-C5-O6 -6°; N4-C5-C7-C8 -159°", "relative_energy_kcal_per_mol": 0.00}
{"conformer": "2", "shape": "C1-C2-C3-N4 119°; C2-C3-N4-C5 157°; C3-N4-C5-O6 -3°; N4-C5-C7-C8 -157°", "relative_energy_kcal_per_mol": 0.15}
{"conformer": "3", "shape": "C1-C2-C3-N4 -120°; C2-C3-N4-C5 -88°; C3-N4-C5-O6 -6°; N4-C5-C7-C8 22°", "relative_energy_kcal_per_mol": 0.37}
{"conformer": "4", "shape": "C1-C2-C3-N4 -119°; C2-C3-N4-C5 -155°; C3-N4-C5-O6 5°; N4-C5-C7-C8 -24°", "relative_energy_kcal_per_mol": 0.50}
{"conformer": "5", "shape": "C1-C2-C3-N4 -7°; C2-C3-N4-C5 95°; C3-N4-C5-O6 6°; N4-C5-C7-C8 -22°", "relative_energy_kcal_per_mol": 0.57}

CN(C)[C@H]1CCCCc2nc(C(N)=O)ccc21:

{"conformer": "1", "shape": "C1-N2-C4-C5 59°; N10-C11-C12-N13 0°; C11-C12-N13-H33 -180°", "relative_energy_kcal_per_mol": 0.00}
{"conformer": "2", "shape": "C1-N2-C4-C5 82°; N10-C11-C12-N13 0°; C11-C12-N13-H33 -179°", "relative_energy_kcal_per_mol": 2.44}
{"conformer": "3", "shape": "C1-N2-C4-C5 166°; N10-C11-C12-N13 -2°; C11-C12-N13-H33 179°", "relative_energy_kcal_per_mol": 2.70}
{"conformer": "4", "shape": "C1-N2-C4-C5 48°; N10-C11-C12-N13 0°; C11-C12-N13-H33 -1°", "relative_energy_kcal_per_mol": 2.84}
{"conformer": "5", "shape": "C1-N2-C4-C5 -52°; N10-C11-C12-N13 0°; C11-C12-N13-H33 0°", "relative_energy_kcal_per_mol": 4.75}

COC/C=C/[C@H](C=O)c1ccncc1:

{"conformer": "1", "shape": "C1-O2-C3-C4 179°; O2-C3-C4-C5 0°; C4-C5-C6-C7 -20°; C5-C6-C7-O8 113°; C5-C6-C9-C10 43°", "relative_energy_kcal_per_mol": 0.00}
{"conformer": "2", "shape": "C1-O2-C3-C4 71°; O2-C3-C4-C5 -121°; C4-C5-C6-C7 -123°; C5-C6-C7-O8 -4°; C5-C6-C9-C10 -105°", "relative_energy_kcal_per_mol": 0.07}
{"conformer": "3", "shape": "C1-O2-C3-C4 -71°; O2-C3-C4-C5 120°; C4-C5-C6-C7 -126°; C5-C6-C7-O8 -9°; C5-C6-C9-C10 -103°", "relative_energy_kcal_per_mol": 0.15}
{"conformer": "4", "shape": "C1-O2-C3-C4 81°; O2-C3-C4-C5 8°; C4-C5-C6-C7 127°; C5-C6-C7-O8 -5°; C5-C6-C9-C10 77°", "relative_energy_kcal_per_mol": 0.17}
{"conformer": "5", "shape": "C1-O2-C3-C4 178°; O2-C3-C4-C5 -2°; C4-C5-C6-C7 -108°; C5-C6-C7-O8 -114°; C5-C6-C9-C10 -117°", "relative_energy_kcal_per_mol": 0.37}